**Reaction thermochemistry, computed (isolated molecules, 298.15 K, from a machine-learned potential, ±3 kJ/mol)**

| reaction | heat of reaction (kJ/mol) | ΔG (kJ/mol) |
| --- | --- | --- |
| CC(=O)Nc1ccc(O)nc1 + ClCl (chlorine) ⇌ CC(=O)Nc1cnc(O)cc1Cl + Cl (hydrogen chloride) | -122.5 | -119.6 |
| CC(=O)Nc1ccc(O)nc1 + ClCl (chlorine) ⇌ O=C(CCl)Nc1ccc(O)nc1 + Cl (hydrogen chloride) | -112.9 | -107.9 |
| CC(=O)Nc1ccc(O)nc1 + O[N+](=O)[O-] (nitric acid) ⇌ CC(=O)Nc1cnc(O)cc1[N+](=O)[O-] + O (water) | -112.8 | -105.5 |
| CC(=O)Nc1ccc(O)nc1 + O[N+](=O)[O-] (nitric acid) ⇌ CC(=O)Nc1cnc(O)c([N+](=O)[O-])c1 + O (water) | -113.7 | -106.1 |
| COCC(=O)C=CCC#N + C (methane) ⇌ CC(=O)C=CCC#N + COC (dimethyl ether) | 10.8 | 4.2 |
| COCC(=O)C=CCC#N + [H][H] (hydrogen) ⇌ COCC(=O)CCCC#N | -124.5 | -88.4 |
| COCC(=O)C=CCC#N + Cl (hydrogen chloride) ⇌ COCC(=O)CC(Cl)CC#N | -59.3 | -13.3 |
| COCC(=O)C=CCC#N + ClCl (chlorine) ⇌ COCC(=O)C=CC(Cl)C#N + Cl (hydrogen chloride) | -92.8 | -90.0 |
| CC(=O)NC1CN(C(C)(C)C)CCO1 + C (methane) ⇌ CC (ethane) + CC(=O)NC1CN(C(C)C)CCO1 | 15.9 | 13.3 |
| CC(=O)NC1CN(C(C)(C)C)CCO1 + C (methane) ⇌ CC (ethane) + CC(C)(C)N1CCOC(NC=O)C1 | 34.6 | 34.8 |
| CC(=O)NC1CN(C(C)(C)C)CCO1 + ClCl (chlorine) ⇌ CC(=O)NC1OCCN(C(C)(C)C)C1Cl + Cl (hydrogen chloride) | -148.8 | -144.1 |
| CC(=O)NC1CN(C(C)(C)C)CCO1 + O (water) ⇌ CC(=O)O (acetic acid) + CC(C)(C)N1CCOC(N)C1 | 8.3 | 4.1 |